Reaction energies, calculated (gas phase, 298.15 K, machine-learned potential, ±3 kJ/mol):

| reaction | heat of reaction (kJ/mol) | Gibbs energy of reaction (kJ/mol) |
| --- | --- | --- |
| ethyloxirane, CCC1CO1 + O=C=COC(F)(F)F ⇌ O=C=C(CC1CO1)OC(F)(F)F + methane, C | -24 | -13 |
| O=C=C(OC(F)(F)F)C(Cl)C1CO1 + hydrogen chloride, Cl ⇌ O=C=C(CC1CO1)OC(F)(F)F + chlorine, ClCl | 113 | 111 |
| O=C=C(CC(O)CO)OC(F)(F)F ⇌ O=C=C(CC1CO1)OC(F)(F)F + water, O | 95 | 51 |
| O=C=C(CC1(Cl)CO1)OC(F)(F)F + hydrogen chloride, Cl ⇌ O=C=C(CC1CO1)OC(F)(F)F + chlorine, ClCl | 131 | 128 |
| O=C1CC(Br)CC(Cl)N1F + hydrogen chloride, Cl ⇌ O=C1CC(Br)CCN1F + chlorine, ClCl | 115 | 112 |
| O=C1C=CCCN1F + hydrogen bromide, Br ⇌ O=C1CC(Br)CCN1F | -62 | -16 |
| O=C1CC(Cl)(Br)CCN1F + hydrogen chloride, Cl ⇌ O=C1CC(Br)CCN1F + chlorine, ClCl | 113 | 109 |
| NC1CCN(F)C(=O)C1 + hydrogen bromide, Br ⇌ O=C1CC(Br)CCN1F + ammonia, N | -13 | -15 |